## Proton affinities, calculated (gas phase, 298.15 K, machine-learned potential, ±1.9 kJ/mol)

### CP(C)CC(F)C=O

ion formed: atom; proton affinity (kJ/mol)
C[PH+](C)CC(F)C=O: P; 945.0

### COCSC

COC[SH+]C: S; 831.1
C[OH+]CSC: O; 801.2

### CN(C)C(=C=O)CS

C[NH+](C)C(=C=O)CS: N; 926.4
CN(C)C(=C=[OH+])CS: O; 782.4

### O=Cc1ccncn1

O=Cc1ccnc[nH+]1: N; 870.4
O=Cc1cc[nH+]cn1: N; 865.2
[OH+]=Cc1ccncn1: O; 794.6

### CN=C(CSC)OC

C[NH+]=C(CSC)OC: N; 971.7
CN=C(C[SH+]C)OC: S; 847.2
CN=C(CSC)[OH+]C: O; 819.2

### Nc1cnn[nH]1

Nc1cn[nH+][nH]1: N; 887.7
[NH3+]c1cnn[nH]1: N; 788.6